# Isomers (calculated, gas phase, 298.15 K)

## C9H13ClN4 (±1 kJ/mol)

isomer	relative enthalpy (kJ/mol)
CN(c1nccnn1)[C@H]1CC[C@H](Cl)C1	0.0
CN(c1nccnn1)[C@H]1CC[C@@H](Cl)C1	3.3

## C5H9NO2S (±0.8 kJ/mol)

isomer	relative enthalpy (kJ/mol)
C=C[C@H](OC=N)[S@@](C)=O	0.0
C=C[C@H](OC=N)[S@](C)=O	0.5

## C8H4N2 (±1.9 kJ/mol)

isomer	relative enthalpy (kJ/mol)
C#Cc1cnc(C#C)nc1	0.0
C#Cc1cnnc(C#C)c1	89.3
C#Cc1ccc(C#C)nn1	92.7